**Calculated bond strengths (isolated molecules, 298.15 K, some bonds left out, ±3 kJ/mol)**

O=C(Nc1ccccc1)Nc1ncc2c3c(ccc2n1)CSCC3

bond,radicals formed,bond dissociation enthalpy (kJ/mol)
C-H,O=C(Nc1ccccc1)Nc1ncc2c3c(c[c]c2n1)CSCC3 + hydrogen atom ([H]),475.9
C-H,O=C(Nc1cc[c]cc1)Nc1ncc2c3c(ccc2n1)CSCC3 + hydrogen atom ([H]),474.3
C-N,[NH]C(=O)Nc1ccccc1 + [c]1ncc2c3c(ccc2n1)CSCC3,474.0
C-H,O=C(Nc1[c]cccc1)Nc1ncc2c3c(ccc2n1)CSCC3 + hydrogen atom ([H]),473.2
C-H,O=C(Nc1c[c]ccc1)Nc1ncc2c3c(ccc2n1)CSCC3 + hydrogen atom ([H]),471.1
C-N,[NH]C(=O)Nc1ncc2c3c(ccc2n1)CSCC3 + phenyl radical ([c]1ccccc1),468.5
C-H,O=C(Nc1ccccc1)Nc1ncc2c3c([c]cc2n1)CSCC3 + hydrogen atom ([H]),464.6
N-H,O=C([N]c1ncc2c3c(ccc2n1)CSCC3)Nc1ccccc1 + hydrogen atom ([H]),450.1
C-H,O=C(Nc1ccccc1)Nc1n[c]c2c3c(ccc2n1)CSCC3 + hydrogen atom ([H]),436.2
N-H,O=C([N]c1ccccc1)Nc1ncc2c3c(ccc2n1)CSCC3 + hydrogen atom ([H]),422.1
C-N,O=[C]Nc1ccccc1 + [NH]c1ncc2c3c(ccc2n1)CSCC3,394.7
C-H,O=C(Nc1ccccc1)Nc1ncc2c3c(ccc2n1)CS[CH]C3 + hydrogen atom ([H]),380.3
C-N,O=[C]Nc1ncc2c3c(ccc2n1)CSCC3 + [NH]c1ccccc1,365.6
C-H,O=C(Nc1ccccc1)Nc1ncc2c3c(ccc2n1)CSC[CH]3 + hydrogen atom ([H]),357.8
C-H,O=C(Nc1ccccc1)Nc1ncc2c3c(ccc2n1)[CH]SCC3 + hydrogen atom ([H]),328.6

O=C(Nc1ccccc1)c1c[nH]cn1

bond,radicals formed,bond dissociation enthalpy (kJ/mol)
C-H,O=C(Nc1ccccc1)c1[c][nH]cn1 + hydrogen atom ([H]),511.9
C-H,O=C(Nc1ccccc1)c1c[nH][c]n1 + hydrogen atom ([H]),491.3
C-H,O=C(Nc1cc[c]cc1)c1c[nH]cn1 + hydrogen atom ([H]),474.1
C-H,O=C(Nc1[c]cccc1)c1c[nH]cn1 + hydrogen atom ([H]),473.8
C-H,O=C(Nc1c[c]ccc1)c1c[nH]cn1 + hydrogen atom ([H]),471.3
C-C,O=[C]Nc1ccccc1 + [c]1c[nH]cn1,467.7
N-H,O=C([N]c1ccccc1)c1c[nH]cn1 + hydrogen atom ([H]),427.4
N-H,O=C(Nc1ccccc1)C1=C[N]C=N1 + hydrogen atom ([H]),410.2
C-N,O=[C]c1c[nH]cn1 + [NH]c1ccccc1,373.8

O=C(Nc1ccccc1)c1c[nH]nn1

bond,radicals formed,bond dissociation enthalpy (kJ/mol)
C-H,O=C(Nc1ccccc1)c1[c][nH]nn1 + hydrogen atom ([H]),515.6
C-H,O=C(Nc1cc[c]cc1)c1c[nH]nn1 + hydrogen atom ([H]),474.5
C-H,O=C(Nc1[c]cccc1)c1c[nH]nn1 + hydrogen atom ([H]),474.3
C-H,O=C(Nc1c[c]ccc1)c1c[nH]nn1 + hydrogen atom ([H]),472.0
C-C,O=[C]Nc1ccccc1 + [c]1c[nH]nn1,469.4
N-H,O=C(Nc1ccccc1)C1=C[N]N=N1 + hydrogen atom ([H]),457.6
N-H,O=C([N]c1ccccc1)c1c[nH]nn1 + hydrogen atom ([H]),433.6
C-N,O=[C]c1c[nH]nn1 + [NH]c1ccccc1,375.0

O=C(Nc1ccccc1)c1ccc2cccnc2c1

bond,radicals formed,bond dissociation enthalpy (kJ/mol)
C-H,O=C(Nc1ccccc1)c1ccc2c[c]cnc2c1 + hydrogen atom ([H]),474.7
C-H,O=C(Nc1cc[c]cc1)c1ccc2cccnc2c1 + hydrogen atom ([H]),474.5
C-H,O=C(Nc1[c]cccc1)c1ccc2cccnc2c1 + hydrogen atom ([H]),474.4
C-H,O=C(Nc1ccccc1)c1c[c]c2cccnc2c1 + hydrogen atom ([H]),472.6
C-H,O=C(Nc1ccccc1)c1ccc2[c]ccnc2c1 + hydrogen atom ([H]),471.2
C-H,O=C(Nc1c[c]ccc1)c1ccc2cccnc2c1 + hydrogen atom ([H]),471.1
C-H,O=C(Nc1ccccc1)c1[c]c2ncccc2cc1 + hydrogen atom ([H]),470.8
C-H,O=C(Nc1ccccc1)c1[c]cc2cccnc2c1 + hydrogen atom ([H]),467.9
C-N,[NH]C(=O)c1ccc2cccnc2c1 + phenyl radical ([c]1ccccc1),456.3
C-H,O=C(Nc1ccccc1)c1ccc2cc[c]nc2c1 + hydrogen atom ([H]),445.4
C-C,O=[C]Nc1ccccc1 + [c]1ccc2cccnc2c1,423.3
N-H,O=C([N]c1ccccc1)c1ccc2cccnc2c1 + hydrogen atom ([H]),398.8
C-N,O=[C]c1ccc2cccnc2c1 + [NH]c1ccccc1,349.6

O=C(Nc1ccccc1)c1ccc2nccc(OCCO)c2c1

bond,radicals formed,bond dissociation enthalpy (kJ/mol)
C-H,O=C(Nc1ccccc1)c1c[c]c2nccc(OCCO)c2c1 + hydrogen atom ([H]),481.7
C-H,O=C(Nc1ccccc1)c1ccc2nc[c]c(OCCO)c2c1 + hydrogen atom ([H]),475.9
C-H,O=C(Nc1cc[c]cc1)c1ccc2nccc(OCCO)c2c1 + hydrogen atom ([H]),474.6
C-H,O=C(Nc1[c]cccc1)c1ccc2nccc(OCCO)c2c1 + hydrogen atom ([H]),474.4
C-H,O=C(Nc1c[c]ccc1)c1ccc2nccc(OCCO)c2c1 + hydrogen atom ([H]),471.1
C-H,O=C(Nc1ccccc1)c1[c]c2c(OCCO)ccnc2cc1 + hydrogen atom ([H]),463.1
C-H,O=C(Nc1ccccc1)c1[c]cc2nccc(OCCO)c2c1 + hydrogen atom ([H]),460.7
C-N,[NH]C(=O)c1ccc2nccc(OCCO)c2c1 + phenyl radical ([c]1ccccc1),454.6
O-H,[O]CCOc1ccnc2ccc(C(=O)Nc3ccccc3)cc12 + hydrogen atom ([H]),448.4
C-H,O=C(Nc1ccccc1)c1ccc2n[c]cc(OCCO)c2c1 + hydrogen atom ([H]),443.9
C-O,O=C(Nc1ccccc1)c1ccc2ncc[c]c2c1 + [O]CCO,436.8
C-C,O=[C]Nc1ccccc1 + OCCOc1ccnc2cc[c]cc12,423.8
C-H,O=C(Nc1ccccc1)c1ccc2nccc(O[CH]CO)c2c1 + hydrogen atom ([H]),411.4
C-H,O=C(Nc1ccccc1)c1ccc2nccc(OC[CH]O)c2c1 + hydrogen atom ([H]),401.7
C-O,[CH2]COc1ccnc2ccc(C(=O)Nc3ccccc3)cc12 + hydroxyl radical ([OH]),399.3
N-H,O=C([N]c1ccccc1)c1ccc2nccc(OCCO)c2c1 + hydrogen atom ([H]),395.5
C-C,[CH2]Oc1ccnc2ccc(C(=O)Nc3ccccc3)cc12 + [CH2]O,365.7
C-N,O=[C]c1ccc2nccc(OCCO)c2c1 + [NH]c1ccccc1,346.8
C-O,[O]c1ccnc2ccc(C(=O)Nc3ccccc3)cc12 + [CH2]CO,289.1

O=C(Nc1ccccc1)c1ccc[nH]1

bond,radicals formed,bond dissociation enthalpy (kJ/mol)
C-H,O=C(Nc1ccccc1)c1cc[c][nH]1 + hydrogen atom ([H]),501.9
C-H,O=C(Nc1ccccc1)c1c[c]c[nH]1 + hydrogen atom ([H]),500.2
C-H,O=C(Nc1ccccc1)c1[c]cc[nH]1 + hydrogen atom ([H]),496.0
C-H,O=C(Nc1cc[c]cc1)c1ccc[nH]1 + hydrogen atom ([H]),474.7
C-C,O=[C]Nc1ccccc1 + [c]1ccc[nH]1,473.2
C-H,O=C(Nc1[c]cccc1)c1ccc[nH]1 + hydrogen atom ([H]),472.7
C-H,O=C(Nc1c[c]ccc1)c1ccc[nH]1 + hydrogen atom ([H]),470.9
C-N,[NH]C(=O)c1ccc[nH]1 + phenyl radical ([c]1ccccc1),456.5
N-H,O=C([N]c1ccccc1)c1ccc[nH]1 + hydrogen atom ([H]),405.7
N-H,O=C(Nc1ccccc1)C1=CC=C[N]1 + hydrogen atom ([H]),394.0
C-N,O=[C]c1ccc[nH]1 + [NH]c1ccccc1,354.3